Conformers (computed, isolated molecules, atoms numbered as in the SMILES, hydrogens last, machine-learned potential, ±0.4 kJ/mol):

COC/C=C(/C)[C@H]1CO1:

conformer	shape	ΔE (kJ/mol)
1	C1-O2-C3-C4 -179°; O2-C3-C4-C5 -157°; C4-C5-C7-C8 -91°	0.0
2	C1-O2-C3-C4 -177°; O2-C3-C4-C5 -108°; C4-C5-C7-C8 55°	0.1
3	C1-O2-C3-C4 -73°; O2-C3-C4-C5 123°; C4-C5-C7-C8 -98°	0.6
4	C1-O2-C3-C4 71°; O2-C3-C4-C5 -133°; C4-C5-C7-C8 67°	0.8
5	C1-O2-C3-C4 73°; O2-C3-C4-C5 -136°; C4-C5-C7-C8 -95°	1.4

COC/C=C(\C)[C@H]1CO1:

conformer	shape	ΔE (kJ/mol)
1	C1-O2-C3-C4 72°; O2-C3-C4-C5 -118°; C4-C5-C7-C8 -74°	0.0
2	C1-O2-C3-C4 -71°; O2-C3-C4-C5 116°; C4-C5-C7-C8 -71°	0.1
3	C1-O2-C3-C4 -176°; O2-C3-C4-C5 -130°; C4-C5-C7-C8 -72°	0.8
4	C1-O2-C3-C4 -66°; O2-C3-C4-C5 -65°; C4-C5-C7-C8 -71°	1.7
5	C1-O2-C3-C4 175°; O2-C3-C4-C5 108°; C4-C5-C7-C8 -77°	1.8

CS(=O)(=O)COCOCC1CC1:

conformer	shape	ΔE (kJ/mol)
1	C1-S2-C5-O6 -58°; S2-C5-O6-C7 -92°; C5-O6-C7-O8 -63°; O6-C7-O8-C9 -68°; C7-O8-C9-C10 87°	0.0
2	C1-S2-C5-O6 60°; S2-C5-O6-C7 92°; C5-O6-C7-O8 67°; O6-C7-O8-C9 69°; C7-O8-C9-C10 179°	1.5
3	C1-S2-C5-O6 56°; S2-C5-O6-C7 125°; C5-O6-C7-O8 -62°; O6-C7-O8-C9 -73°; C7-O8-C9-C10 169°	2.0
4	C1-S2-C5-O6 -60°; S2-C5-O6-C7 -88°; C5-O6-C7-O8 -63°; O6-C7-O8-C9 156°; C7-O8-C9-C10 71°	7.7
5	C1-S2-C5-O6 47°; S2-C5-O6-C7 64°; C5-O6-C7-O8 -96°; O6-C7-O8-C9 159°; C7-O8-C9-C10 -177°	8.5

c1ncc(OC[C@H]2CCCCO2)nn1:

conformer	shape	ΔE (kJ/mol)
1	C3-C4-O5-C6 179°; C4-O5-C6-C7 -79°; O5-C6-C7-C8 170°; C6 on C7 equatorial	0.0
2	C3-C4-O5-C6 -180°; C4-O5-C6-C7 -180°; O5-C6-C7-C8 64°; C6 on C7 equatorial	1.5
3	C3-C4-O5-C6 177°; C4-O5-C6-C7 -176°; O5-C6-C7-C8 -56°; C6 on C7 equatorial	2.5
4	C3-C4-O5-C6 177°; C4-O5-C6-C7 100°; O5-C6-C7-C8 -56°; C6 on C7 equatorial	4.8

OCc1ccc2c(C3CC3)c[nH]c2c1:

conformer	shape	ΔE (kJ/mol)
1	H15-O1-C2-C3 -50°; O1-C2-C3-C4 113°; C6-C7-C8-C9 -151°	0.0
2	H15-O1-C2-C3 46°; O1-C2-C3-C4 -98°; C6-C7-C8-C9 36°	2.9
3	H15-O1-C2-C3 -179°; O1-C2-C3-C4 -176°; C6-C7-C8-C9 -80°	3.1
4	H15-O1-C2-C3 179°; O1-C2-C3-C4 -180°; C6-C7-C8-C9 36°	5.5
5	H15-O1-C2-C3 171°; O1-C2-C3-C4 -56°; C6-C7-C8-C9 80°	5.7

CN[C@H]1C[C@]2(O)C[C@@H](Cl)[C@]2(O)C1:

conformer	shape	ΔE (kJ/mol)
1	C1-N2-C3-C4 -176°; C4-C5-O6-H20 49°; C8-C10-O11-H24 93°; hydrogen bond O6-H···N2 2.08 Å; hydrogen bond O11-H···O6 2.13 Å	0.0
2	C1-N2-C3-C4 63°; C4-C5-O6-H20 123°; C8-C10-O11-H24 -2°; hydrogen bond O6-H···O11 2.10 Å	1.3
3	C1-N2-C3-C4 179°; C4-C5-O6-H20 129°; C8-C10-O11-H24 -8°; hydrogen bond O6-H···O11 2.10 Å	1.3
4	C1-N2-C3-C4 72°; C4-C5-O6-H20 78°; C8-C10-O11-H24 25°	1.4